Calculated positions (Å), a relaxed molecule. Atoms in no particular order

{"atoms": ["N", "O", "O", "H", "H", "C", "H", "H", "C", "C", "C", "H", "H", "H", "H", "O", "C", "H"],
 "positions": [[-0.408, -0.242, -0.578], [0.797, 1.64, -0.945], [-1.337, -0.5, 2.023], [0.467, 2.124, 1.504], [-0.816, -1.565, -2.102], [-0.033, -0.857, -1.837], [1.569, -1.993, -2.73], [-0.924, -0.757, 0.118], [0.076, 0.964, -0.229], [1.32, -1.546, -1.768], [-0.841, 0.589, 2.185], [-0.012, -0.073, -2.592], [-1.173, 2.231, 0.924], [-1.052, 0.487, 4.033], [2.092, -0.823, -1.514], [-0.688, 1.125, 3.406], [-0.357, 1.53, 1.118], [1.317, -2.333, -1.015]]}

Bonds of each atom but hydrogen, with their lengths:
N1: C6 1.450, H8 1.008, C9 1.346
O2: C9 1.220
O3: C11 1.208
C6: N1 1.450, H5 1.088, C10 1.520, H12 1.089
C9: N1 1.346, O2 1.220, C17 1.524
C10: C6 1.520, H7 1.090, H15 1.088, H18 1.089
C11: O3 1.208, O16 1.342, C17 1.503
O16: C11 1.342, H14 0.966
C17: H4 1.087, C9 1.524, C11 1.503, H13 1.093

Double bonds: O2=C9, O3=C11

SMILES: CCNC(=O)CC(=O)O

Atoms in the order of the SMILES: C10, C6, N1, C9, O2, C17, C11, O3, O16